# Calculated bond dissociation enthalpy by substituent (gas phase, 298.15 K, ±0.5 kcal/mol)

substituent: molecule, product, bond dissociation enthalpy (kcal/mol)
- carbamoyl: NC(=O)c1cccc(CCO)c1, NC(=O)c1[c]c(CCO)ccc1 + [H], 110.8
- isopropyl: CC(C)c1cccc(CCO)c1, CC(C)c1[c]c(CCO)ccc1 + [H], 111.9
- H: OCCc1ccccc1, OCCc1[c]cccc1 + [H], 112.5
- chloromethyl: OCCc1cccc(CCl)c1, OCCc1[c]c(CCl)ccc1 + [H], 113.1
- acetamido: CC(=O)Nc1cccc(CCO)c1, CC(=O)Nc1[c]c(CCO)ccc1 + [H], 113.1
- amino: Nc1cccc(CCO)c1, Nc1[c]c(CCO)ccc1 + [H], 113.2
- hydroxy: OCCc1cccc(O)c1, OCCc1[c]c(O)ccc1 + [H], 113.3
- methoxycarbonyl: COC(=O)c1cccc(CCO)c1, COC(=O)c1[c]c(CCO)ccc1 + [H], 113.5
- ethynyl: C#Cc1cccc(CCO)c1, C#Cc1[c]c(CCO)ccc1 + [H], 113.8

- methoxy: C#Cc1cnccc1OC, C#Cc1cn[c]cc1OC + [H], 107.4
- ethyl: C#Cc1cnccc1CC, C#Cc1cn[c]cc1CC + [H], 107.6
- H: C#Cc1cccnc1, C#Cc1cc[c]nc1 + [H], 107.8
- phenyl: C#Cc1cnccc1-c1ccccc1, C#Cc1cn[c]cc1-c1ccccc1 + [H], 107.9
- hydroxy: C#Cc1cnccc1O, C#Cc1cn[c]cc1O + [H], 108.0
- acetamido: C#Cc1cnccc1NC(C)=O, C#Cc1cn[c]cc1NC(C)=O + [H], 108.0
- vinyl: C#Cc1cnccc1C=C, C#Cc1cn[c]cc1C=C + [H], 108.0
- mercapto: C#Cc1cnccc1S, C#Cc1cn[c]cc1S + [H], 108.0
- bromo: C#Cc1cnccc1Br, C#Cc1cn[c]cc1Br + [H], 108.0
- ethynyl: C#Cc1ccncc1C#C, C#Cc1c[c]ncc1C#C + [H], 108.1
- formyl: C#Cc1cnccc1C=O, C#Cc1cn[c]cc1C=O + [H], 108.4
- cyano: C#Cc1cnccc1C#N, C#Cc1cn[c]cc1C#N + [H], 108.6

- bromo: NC(CS)CBr, NC([CH]S)CBr + [H], 92.6
- nitro: NC(CS)C[N+](=O)[O-], NC([CH]S)C[N+](=O)[O-] + [H], 92.7
- methyl: CCC(N)CS, CCC(N)[CH]S + [H], 93.0
- H: CC(N)CS, CC(N)[CH]S + [H], 93.7
- ethyl: CCCC(N)CS, CCCC(N)[CH]S + [H], 94.2
- vinyl: C=CCC(N)CS, C=CCC(N)[CH]S + [H], 94.2
- methylthio: CSCC(N)CS, CSCC(N)[CH]S + [H], 94.5
- isopropyl: CC(C)CC(N)CS, CC(C)CC(N)[CH]S + [H], 94.5
- methoxy: COCC(N)CS, COCC(N)[CH]S + [H], 94.7
- acetoxy: CC(=O)OCC(N)CS, CC(=O)OCC(N)[CH]S + [H], 95.0
- hydroxymethyl: NC(CS)CCO, NC([CH]S)CCO + [H], 95.2
- chloro: NC(CS)CCl, NC([CH]S)CCl + [H], 95.3